**Calculated bond dissociation enthalpies (isolated molecules, 298.15 K, from a machine-learned potential, ±0.6 kcal/mol)**

FC(F)(F)C1CCCC(C(F)(F)F)N1

| bond | radicals formed | bond dissociation enthalpy (kcal/mol) |
| --- | --- | --- |
| C-F | [F] + F[C](F)C1CCCC(C(F)(F)F)N1 | 127.1 |
| C-H | FC(F)(F)C1[CH]CCC(C(F)(F)F)N1 + [H] | 101.5 |
| C-H | FC(F)(F)C1C[CH]CC(C(F)(F)F)N1 + [H] | 99.8 |
| N-H | FC(F)(F)C1CCCC(C(F)(F)F)[N]1 + [H] | 97.0 |
| C-C | F[C](F)F + FC(F)(F)C1CCC[CH]N1 | 92.6 |
| C-H | FC(F)(F)[C]1CCCC(C(F)(F)F)N1 + [H] | 91.1 |

FC(F)(F)C1CCCC(S)N1

| bond | radicals formed | bond dissociation enthalpy (kcal/mol) |
| --- | --- | --- |
| C-F | [F] + F[C](F)C1CCCC(S)N1 | 127.7 |
| C-H | FC(F)(F)C1[CH]CCC(S)N1 + [H] | 101.0 |
| C-H | FC(F)(F)C1C[CH]CC(S)N1 + [H] | 99.4 |
| C-H | FC(F)(F)C1CC[CH]C(S)N1 + [H] | 99.3 |
| N-H | FC(F)(F)C1CCCC(S)[N]1 + [H] | 97.0 |
| C-C | F[C](F)F + SC1CCC[CH]N1 | 93.1 |
| C-H | FC(F)(F)[C]1CCCC(S)N1 + [H] | 91.1 |
| C-H | FC(F)(F)C1CCC[C](S)N1 + [H] | 89.3 |
| S-H | FC(F)(F)C1CCCC([S])N1 + [H] | 87.3 |
| C-S | FC(F)(F)C1CCC[CH]N1 + [SH] | 69.3 |